Heats of reaction, calculated (gas phase, 298.15 K, from a machine-learned potential, ±0.03 eV)

| reaction | type | ΔH (eV) | Gibbs energy of reaction (eV) |
| --- | --- | --- | --- |
| acetic acid, CC(=O)O + NCC=Cc1cccc(N)c1 ⇌ CC(=O)NCC=Cc1cccc(N)c1 + water, O | reverse of the hydrolysis of the C(=O)-N bond | -0.281 | -0.132 |
| CC(=O)NCCC(Cl)c1cccc(N)c1 ⇌ CC(=O)NCC=Cc1cccc(N)c1 + hydrogen chloride, Cl | reverse of the addition of hydrogen chloride to the C=C bond | 0.574 | 0.144 |